# Computed geometry of C=C(C)[C@@H]1O[C@@H]1C1CC1, C8H12O (isolated molecules, Å, at the energy minimum)

21
C=C(C)[C@@H]1O[C@@H]1C1CC1 C8H12O
H 1.359 1.483 -2.888
H -0.866 -3.212 -0.186
C 0.996 1.826 -1.932
H 1.835 2.303 0.065
H -0.620 2.125 0.302
C 0.560 0.788 -0.937
C -0.588 1.099 -0.057
C -0.859 -1.342 0.778
C -0.071 -1.743 1.988
H -1.746 -1.828 -1.061
H 0.185 -2.799 1.955
H -1.760 0.428 1.665
H 0.437 2.750 -1.961
C -1.278 0.082 0.754
H 0.851 -1.163 2.056
C -1.174 -2.176 -0.213
H 2.768 1.031 -0.843
H 0.647 -0.247 -1.232
O -1.872 0.589 -0.439
C 1.835 1.557 -0.717
H -0.637 -1.553 2.902

Rotational constants (GHz): 2.755, 1.067, 0.959